Computed conformers of CS(=O)(=O)[C@]12CNC[C@H]1C[C@@H](C(F)F)N2 (isolated molecules, atoms numbered as in the SMILES, hydrogens last, ±0.4 kJ/mol)

conformer	shape	relative energy (kJ/mol)
1	C1-S2-C5-C6 -57°; C10-C11-C12-F13 176°	0.0
2	C1-S2-C5-C6 179°; C10-C11-C12-F13 178°	2.7
3	C1-S2-C5-C6 57°; C10-C11-C12-F13 178°	2.9
4	C1-S2-C5-C6 -57°; C10-C11-C12-F13 54°	4.4
5	C1-S2-C5-C6 180°; C10-C11-C12-F13 178°	5.3